Bond dissociation enthalpies of CSC1CCC(Cl)(NN)S1, computed (isolated molecules, 298.15 K, ±0.5 kcal/mol)

bond,radicals formed,bond dissociation enthalpy (kcal/mol)
C-H,CSC1C[CH]C(Cl)(NN)S1 + [H],99.8
C-H,CSC1[CH]CC(Cl)(NN)S1 + [H],97.1
C-H,[CH2]SC1CCC(Cl)(NN)S1 + [H],94.7
C-H,CS[C]1CCC(Cl)(NN)S1 + [H],88.0
N-H,CSC1CCC(Cl)(N[NH])S1 + [H],85.8
N-H,CSC1CCC(Cl)([N]N)S1 + [H],81.5
C-Cl,CSC1CC[C](NN)S1 + [Cl],77.9
C-S,[CH3] + NNC1(Cl)CCC([S])S1,72.8
C-S,C[S] + NNC1(Cl)CC[CH]S1,65.4
N-N,CSC1CCC([NH])(Cl)S1 + [NH2],64.8
C-N,CSC1CC[C](Cl)S1 + [NH]N,64.6